**Calculated bond dissociation enthalpies (gas phase, 298.15 K, machine-learned potential, ±0.6 kcal/mol)**

**COC(=O)c1ccc2ccc(CN)cc2n1**

| bond | radicals formed | bond dissociation enthalpy (kcal/mol) |
| --- | --- | --- |
| C-O | methyl radical ([CH3]) + NCc1ccc2ccc(C([O])=O)nc2c1 | 87.2 |
| C-O | methoxy radical (C[O]) + NCc1ccc2ccc([C]=O)nc2c1 | 100.2 |
| C-C | CO[C]=O + NCc1ccc2cc[c]nc2c1 | 99.2 |
| C-C | COC(=O)c1ccc2cc[c]cc2n1 + [CH2]N | 96.1 |
| C-N | [CH2]c1ccc2ccc(C(=O)OC)nc2c1 + amino radical ([NH2]) | 72.9 |
| C-H | [CH2]OC(=O)c1ccc2ccc(CN)cc2n1 + hydrogen atom ([H]) | 99.0 |
| C-H | COC(=O)c1[c]cc2ccc(CN)cc2n1 + hydrogen atom ([H]) | 115.0 |
| C-H | COC(=O)c1c[c]c2ccc(CN)cc2n1 + hydrogen atom ([H]) | 112.6 |
| C-H | COC(=O)c1ccc2[c]cc(CN)cc2n1 + hydrogen atom ([H]) | 112.8 |
| C-H | COC(=O)c1ccc2c[c]c(CN)cc2n1 + hydrogen atom ([H]) | 113.1 |
| C-H | COC(=O)c1ccc2ccc([CH]N)cc2n1 + hydrogen atom ([H]) | 78.2 |
| N-H | COC(=O)c1ccc2ccc(C[NH])cc2n1 + hydrogen atom ([H]) | 100.4 |
| C-H | COC(=O)c1ccc2ccc(CN)[c]c2n1 + hydrogen atom ([H]) | 115.1 |

**NC(=O)c1cc2ccc(Br)cc2o1**

| bond | radicals formed | bond dissociation enthalpy (kcal/mol) |
| --- | --- | --- |
| C-N | amino radical ([NH2]) + O=[C]c1cc2ccc(Br)cc2o1 | 101.5 |
| C-C | N[C]=O + Brc1ccc2c[c]oc2c1 | 109.6 |
| C-Br | NC(=O)c1cc2cc[c]cc2o1 + bromine atom ([Br]) | 81.8 |
| N-H | [NH]C(=O)c1cc2ccc(Br)cc2o1 + hydrogen atom ([H]) | 113.8 |
| C-H | NC(=O)c1[c]c2ccc(Br)cc2o1 + hydrogen atom ([H]) | 121.8 |
| C-H | NC(=O)c1cc2[c]cc(Br)cc2o1 + hydrogen atom ([H]) | 114.0 |
| C-H | NC(=O)c1cc2c[c]c(Br)cc2o1 + hydrogen atom ([H]) | 114.6 |
| C-H | NC(=O)c1cc2ccc(Br)[c]c2o1 + hydrogen atom ([H]) | 116.4 |

**NC(=O)N1CCC([N+](=O)[O-])CC1=O**

| bond | radicals formed | bond dissociation enthalpy (kcal/mol) |
| --- | --- | --- |
| C-N | amino radical ([NH2]) + O=[C]N1CCC([N+](=O)[O-])CC1=O | 104.1 |
| C-N | N[C]=O + O=C1CC([N+](=O)[O-])CC[N]1 | 101.2 |
| N-H | [NH]C(=O)N1CCC([N+](=O)[O-])CC1=O + hydrogen atom ([H]) | 115.2 |
| C-H | NC(=O)N1[CH]CC([N+](=O)[O-])CC1=O + hydrogen atom ([H]) | 94.3 |
| C-H | NC(=O)N1C[CH]C([N+](=O)[O-])CC1=O + hydrogen atom ([H]) | 100.1 |
| C-H | NC(=O)N1CC[C]([N+](=O)[O-])CC1=O + hydrogen atom ([H]) | 93.0 |
| C-H | NC(=O)N1CCC([N+](=O)[O-])[CH]C1=O + hydrogen atom ([H]) | 95.2 |
| C-N | NC(=O)N1CC[CH]CC1=O + O=[N+][O-] | 58.8 |